Bond dissociation enthalpies of C#CCC(C=C)S(C)=O (calculated, gas phase, 298.15 K, from a machine-learned potential, ±2 kJ/mol)

bond: radicals formed; bond dissociation enthalpy (kJ/mol)
- C-C: [C]#C + [CH2]C(C=C)S(C)=O; 517
- C-C: C#C[CH2] + C=C[CH]S(C)=O; 268
- C-C: C#CC[CH]S(C)=O + vinyl radical ([CH]=C); 420
- C-S: C#CC[CH]C=C + C[S]=O; 170
- C-S: C#CCC(C=C)[S]=O + methyl radical ([CH3]); 229
- C-H: [C]#CCC(C=C)S(C)=O + hydrogen atom ([H]); 558
- C-H: C#C[CH]C(C=C)S(C)=O + hydrogen atom ([H]); 370
- C-H: C#CC[C](C=C)S(C)=O + hydrogen atom ([H]); 356
- C-H: C#CCC([C]=C)S(C)=O + hydrogen atom ([H]); 454
- C-H: [CH]=CC(CC#C)S(C)=O + hydrogen atom ([H]); 465
- C-H: C#CCC(C=C)S([CH2])=O + hydrogen atom ([H]); 423